**Calculated conformers (gas phase, atoms numbered as in the SMILES, hydrogens last, from a machine-learned potential, ±0.4 kJ/mol)**

N=C(Cc1ccccc1)OCC(F)F:

{"conformer": "1", "shape": "N1-C2-C3-C4 0°; C2-C3-C4-C5 -91°; N1-C2-O10-C11 2°; C2-O10-C11-C12 -79°; O10-C11-C12-F13 -58°", "relative_energy_kj_per_mol": 0.0}
{"conformer": "2", "shape": "N1-C2-C3-C4 -4°; C2-C3-C4-C5 -83°; N1-C2-O10-C11 2°; C2-O10-C11-C12 -79°; O10-C11-C12-F13 -176°", "relative_energy_kj_per_mol": 0.1}
{"conformer": "3", "shape": "N1-C2-C3-C4 -1°; C2-C3-C4-C5 -89°; N1-C2-O10-C11 1°; C2-O10-C11-C12 178°; O10-C11-C12-F13 175°", "relative_energy_kj_per_mol": 2.1}
{"conformer": "4", "shape": "N1-C2-C3-C4 -112°; C2-C3-C4-C5 -111°; N1-C2-O10-C11 1°; C2-O10-C11-C12 178°; O10-C11-C12-F13 68°", "relative_energy_kj_per_mol": 8.1}

C#C[C@H](C=C)C[C@@H](C=C)N(C)C:

{"conformer": "1", "shape": "C2-C3-C4-C5 -126°; C2-C3-C6-C7 -60°; C3-C6-C7-C8 179°; C6-C7-C8-C9 -124°; C6-C7-N10-C11 165°", "relative_energy_kj_per_mol": 0.0}
{"conformer": "2", "shape": "C2-C3-C4-C5 117°; C2-C3-C6-C7 -174°; C3-C6-C7-C8 60°; C6-C7-C8-C9 -114°; C6-C7-N10-C11 179°", "relative_energy_kj_per_mol": 0.9}
{"conformer": "3", "shape": "C2-C3-C4-C5 -8°; C2-C3-C6-C7 -153°; C3-C6-C7-C8 174°; C6-C7-C8-C9 -126°; C6-C7-N10-C11 -69°", "relative_energy_kj_per_mol": 4.3}
{"conformer": "4", "shape": "C2-C3-C4-C5 113°; C2-C3-C6-C7 -162°; C3-C6-C7-C8 -74°; C6-C7-C8-C9 -103°; C6-C7-N10-C11 178°", "relative_energy_kj_per_mol": 5.0}
{"conformer": "5", "shape": "C2-C3-C4-C5 123°; C2-C3-C6-C7 -171°; C3-C6-C7-C8 70°; C6-C7-C8-C9 17°; C6-C7-N10-C11 166°", "relative_energy_kj_per_mol": 6.0}

CC(C)(C)CCCCC[N+](=O)[O-]:

{"conformer": "1", "shape": "C1-C2-C5-C6 -60°; C2-C5-C6-C7 -179°; C5-C6-C7-C8 -179°; C6-C7-C8-C9 -178°; C7-C8-C9-N10 -61°", "relative_energy_kj_per_mol": 0.0}
{"conformer": "2", "shape": "C1-C2-C5-C6 -180°; C2-C5-C6-C7 -179°; C5-C6-C7-C8 -176°; C6-C7-C8-C9 -61°; C7-C8-C9-N10 -57°", "relative_energy_kj_per_mol": 0.2}
{"conformer": "3", "shape": "C1-C2-C5-C6 -60°; C2-C5-C6-C7 -176°; C5-C6-C7-C8 -59°; C6-C7-C8-C9 -56°; C7-C8-C9-N10 -58°", "relative_energy_kj_per_mol": 1.9}
{"conformer": "4", "shape": "C1-C2-C5-C6 62°; C2-C5-C6-C7 -178°; C5-C6-C7-C8 -178°; C6-C7-C8-C9 -179°; C7-C8-C9-N10 -180°", "relative_energy_kj_per_mol": 1.9}
{"conformer": "5", "shape": "C1-C2-C5-C6 180°; C2-C5-C6-C7 180°; C5-C6-C7-C8 175°; C6-C7-C8-C9 64°; C7-C8-C9-N10 176°", "relative_energy_kj_per_mol": 3.9}

CS(=O)(=O)N1CCN(C(=O)O)CC1:

{"conformer": "1", "shape": "C1-S2-N5-C6 -70°; C7-N8-C9-O10 -8°; N8-C9-O11-H21 178°", "relative_energy_kj_per_mol": 0.0}
{"conformer": "2", "shape": "C1-S2-N5-C6 -71°; C7-N8-C9-O10 8°; N8-C9-O11-H21 -179°", "relative_energy_kj_per_mol": 0.1}
{"conformer": "3", "shape": "C1-S2-N5-C6 92°; C7-N8-C9-O10 9°; N8-C9-O11-H21 -178°", "relative_energy_kj_per_mol": 5.5}
{"conformer": "4", "shape": "C1-S2-N5-C6 85°; C7-N8-C9-O10 -174°; N8-C9-O11-H21 178°", "relative_energy_kj_per_mol": 7.1}
{"conformer": "5", "shape": "C1-S2-N5-C6 -82°; C7-N8-C9-O10 171°; N8-C9-O11-H21 -178°", "relative_energy_kj_per_mol": 9.3}